## Conformers, calculated (gas phase, atoms numbered as in the SMILES, hydrogens last, from a machine-learned potential, ±0.004 eV)

### O=C(NC[N+](=O)[O-])c1cccc(CO)c1

conformer,shape,relative energy (eV)
1,O1-C2-N3-C4 9°; C2-N3-C4-N5 75°; N3-C4-N5-O6 -171°; O1-C2-C8-C9 -20°; C11-C12-C13-O14 148°,0.000
2,O1-C2-N3-C4 -9°; C2-N3-C4-N5 -74°; N3-C4-N5-O6 -12°; O1-C2-C8-C9 -156°; C11-C12-C13-O14 44°,0.003
3,O1-C2-N3-C4 14°; C2-N3-C4-N5 82°; N3-C4-N5-O6 -176°; O1-C2-C8-C9 23°; C11-C12-C13-O14 134°,0.020
4,O1-C2-N3-C4 14°; C2-N3-C4-N5 83°; N3-C4-N5-O6 7°; O1-C2-C8-C9 -153°; C11-C12-C13-O14 -48°,0.027
5,O1-C2-N3-C4 8°; C2-N3-C4-N5 77°; N3-C4-N5-O6 -170°; O1-C2-C8-C9 157°; C11-C12-C13-O14 123°,0.068

### O=C(NC[N+](=O)[O-])c1cccc(F)c1

conformer,shape,relative energy (eV)
1,O1-C2-N3-C4 -9°; C2-N3-C4-N5 -77°; N3-C4-N5-O6 172°; O1-C2-C8-C9 -159°,0.000
2,O1-C2-N3-C4 9°; C2-N3-C4-N5 77°; N3-C4-N5-O6 -172°; O1-C2-C8-C9 -21°,0.002
3,O1-C2-N3-C4 15°; C2-N3-C4-N5 87°; N3-C4-N5-O6 6°; O1-C2-C8-C9 -149°,0.017
4,O1-C2-N3-C4 14°; C2-N3-C4-N5 85°; N3-C4-N5-O6 -175°; O1-C2-C8-C9 28°,0.024